**Computed proton affinities of C=Cc1ncccc1NC(C)=O (gas phase, 298.15 K, ±0.5 kcal/mol)**

ion formed	atom	proton affinity (kcal/mol)
C=Cc1[nH+]cccc1NC(C)=O	N	227.8
C=Cc1ncccc1NC(C)=[OH+]	O	211.3